Effects of one substituent, computed (isolated molecules, 298.15 K, from a machine-learned potential, ±2 kJ/mol)

Addition of methanol to the carbonyl group with CO:

substituent: molecule | product | reaction enthalpy (kJ/mol)
- vinyl: C=CC(=O)COC | C=CC(O)(COC)OC | -41
- methyl: COCC(C)=O | COCC(C)(O)OC | -44
- hydroxymethyl: COCC(=O)CO | COCC(O)(CO)OC | -41
- H: COCC=O | COCC(O)OC | -58
- fluoromethyl: COCC(=O)CF | COCC(O)(CF)OC | -54
- chloromethyl: COCC(=O)CCl | COCC(O)(CCl)OC | -56
- carboxy: COCC(=O)C(=O)O | COCC(O)(OC)C(=O)O | -61

Bond dissociation enthalpy:

substituent: molecule | product | bond dissociation enthalpy (kJ/mol)
- H: CC(CO)C1CC1 | C[C](CO)C1CC1 + [H] | 404
- hydroxymethyl: OCCC(CO)C1CC1 | OCC[C](CO)C1CC1 + [H] | 394
- isopropenyl: C=C(C)CC(CO)C1CC1 | C=C(C)C[C](CO)C1CC1 + [H] | 405
- hydroxy: OCC(CO)C1CC1 | OC[C](CO)C1CC1 + [H] | 402
- 4-pyridyl: OCC(Cc1ccncc1)C1CC1 | OC[C](Cc1ccncc1)C1CC1 + [H] | 407
- dimethylphosphino: CP(C)CC(CO)C1CC1 | CP(C)C[C](CO)C1CC1 + [H] | 397
- difluoromethyl: OCC(CC(F)F)C1CC1 | OC[C](CC(F)F)C1CC1 + [H] | 403
- methoxy: COCC(CO)C1CC1 | COC[C](CO)C1CC1 + [H] | 404

Proton affinity:

substituent: molecule | product | proton affinity (kJ/mol)
- cyclopropyl: COc1ccnc(C2CC2)n1 | COc1ccnc(C2CC2)[nH+]1 | 919
- amino: COc1ccnc(N)n1 | COc1ccnc(N)[nH+]1 | 920
- aminomethyl: COc1ccnc(CN)n1 | COc1ccnc(CN)[nH+]1 | 948
- chloro: COc1ccnc(Cl)n1 | COc1ccnc(Cl)[nH+]1 | 877
- nitro: COc1ccnc([N+](=O)[O-])n1 | COc1ccnc([N+](=O)[O-])[nH+]1 | 849
- trifluoromethyl: COc1ccnc(C(F)(F)F)n1 | COc1ccnc(C(F)(F)F)[nH+]1 | 861
- methoxy: COc1ccnc(OC)n1 | COc1ccnc(OC)[nH+]1 | 922
- carboxy: COc1ccnc(C(=O)O)n1 | COc1ccnc(C(=O)O)[nH+]1 | 890
- methylsulfonyl: COc1ccnc(S(C)(=O)=O)n1 | COc1ccnc(S(C)(=O)=O)[nH+]1 | 881
- H: COc1ccncn1 | COc1ccnc[nH+]1 | 896
- carboxymethyl: COc1ccnc(CC(=O)O)n1 | COc1ccnc(CC(=O)O)[nH+]1 | 931
- methyl: COc1ccnc(C)n1 | COc1ccnc(C)[nH+]1 | 916
- cyano: COc1ccnc(C#N)n1 | COc1ccnc(C#N)[nH+]1 | 843
- isopropyl: COc1ccnc(C(C)C)n1 | COc1ccnc(C(C)C)[nH+]1 | 925
- methylsulfinyl: COc1ccnc(S(C)=O)n1 | COc1ccnc(S(C)=O)[nH+]1 | 916